Computed geometry (isolated molecules, Å, at the energy minimum)

24
C10H11NO2
C -1.7639 0.8525 -3.2198
H 1.9069 0.0019 -1.7636
H 0.2981 0.5535 -3.4858
C 1.1113 -0.0004 -1.0338
C 3.1300 -0.8600 2.1400
H -1.9521 1.0693 -4.2605
C -0.5316 0.5702 -2.7905
H 2.5807 -1.7409 2.4720
H 4.1960 -1.0312 2.2449
O 3.6975 -0.5560 -0.1473
H -3.5183 -0.4422 0.4668
H 0.5231 -0.4833 2.2775
O -1.8935 -0.0022 1.6835
C -0.9176 0.0068 0.7578
H -2.5947 0.8711 -2.5297
C 1.4041 -0.2788 0.3077
N -1.2080 0.2719 -0.4935
H 2.8260 -0.0253 2.7713
H -3.8432 0.2307 2.0890
C -3.2077 0.2865 1.2123
H -3.2491 1.2802 0.7719
C 0.3775 -0.2782 1.2285
C -0.1967 0.2697 -1.3941
C 2.8253 -0.5656 0.6952

Structure: C=Cc1cc(C(C)=O)cc(OC)n1